Conformers, computed (isolated molecules, atoms numbered as in the SMILES, hydrogens last, machine-learned potential, ±0.004 eV)

**C=C(CO/C=C/c1ccc(C)cc1)C(F)F**

conformer,shape,relative energy (eV)
1,C1-C2-C3-O4 11°; C2-C3-O4-C5 80°; C3-O4-C5-C6 -4°; C5-C6-C7-C8 158°; C1-C2-C14-F15 127°,0.000
2,C1-C2-C3-O4 123°; C2-C3-O4-C5 177°; C3-O4-C5-C6 2°; C5-C6-C7-C8 -156°; C1-C2-C14-F15 3°,0.009
3,C1-C2-C3-O4 9°; C2-C3-O4-C5 180°; C3-O4-C5-C6 1°; C5-C6-C7-C8 -156°; C1-C2-C14-F15 11°,0.043
4,C1-C2-C3-O4 2°; C2-C3-O4-C5 83°; C3-O4-C5-C6 -7°; C5-C6-C7-C8 157°; C1-C2-C14-F15 -4°,0.059
5,C1-C2-C3-O4 124°; C2-C3-O4-C5 -68°; C3-O4-C5-C6 157°; C5-C6-C7-C8 -21°; C1-C2-C14-F15 3°,0.061

**CC(C)[C@@H](N)C[N+](=O)[O-]**

conformer,shape,relative energy (eV)
1,C1-C2-C4-N5 -64°; C2-C4-N5-H18 169°; C2-C4-C6-N7 162°; C4-C6-N7-O8 79°; hydrogen bond N5-H···O8 2.26 Å,0.000
2,C1-C2-C4-N5 -62°; C2-C4-N5-H18 49°; C2-C4-C6-N7 53°; C4-C6-N7-O8 66°,0.013
3,C1-C2-C4-N5 -60°; C2-C4-N5-H18 -164°; C2-C4-C6-N7 -180°; C4-C6-N7-O8 -65°,0.017
4,C1-C2-C4-N5 -63°; C2-C4-N5-H18 -69°; C2-C4-C6-N7 169°; C4-C6-N7-O8 125°,0.039
5,C1-C2-C4-N5 177°; C2-C4-N5-H18 73°; C2-C4-C6-N7 -58°; C4-C6-N7-O8 116°; hydrogen bond N5-H···O9 2.27 Å,0.069

**NC/C=C/C=C/C=C/CF**

conformer,shape,relative energy (eV)
1,H11-N1-C2-C3 -66°; N1-C2-C3-C4 125°; C3-C4-C5-C6 -179°; C5-C6-C7-C8 -179°; C7-C8-C9-F10 121°,0.000
2,H11-N1-C2-C3 -174°; N1-C2-C3-C4 7°; C3-C4-C5-C6 -179°; C5-C6-C7-C8 -179°; C7-C8-C9-F10 120°,0.009
3,H11-N1-C2-C3 53°; N1-C2-C3-C4 -116°; C3-C4-C5-C6 180°; C5-C6-C7-C8 180°; C7-C8-C9-F10 0°,0.013
4,H11-N1-C2-C3 177°; N1-C2-C3-C4 123°; C3-C4-C5-C6 -179°; C5-C6-C7-C8 -179°; C7-C8-C9-F10 121°,0.072
5,H11-N1-C2-C3 -174°; N1-C2-C3-C4 6°; C3-C4-C5-C6 -180°; C5-C6-C7-C8 -28°; C7-C8-C9-F10 122°,0.140

**NC/C=C/C=C/C=C\CF**

conformer,shape,relative energy (eV)
1,H11-N1-C2-C3 66°; N1-C2-C3-C4 -125°; C3-C4-C5-C6 179°; C5-C6-C7-C8 -178°; C7-C8-C9-F10 -131°,0.000
2,H11-N1-C2-C3 -53°; N1-C2-C3-C4 117°; C3-C4-C5-C6 -180°; C5-C6-C7-C8 178°; C7-C8-C9-F10 129°,0.004
3,H11-N1-C2-C3 176°; N1-C2-C3-C4 124°; C3-C4-C5-C6 180°; C5-C6-C7-C8 180°; C7-C8-C9-F10 0°,0.040
4,H11-N1-C2-C3 53°; N1-C2-C3-C4 -116°; C3-C4-C5-C6 -180°; C5-C6-C7-C8 -180°; C7-C8-C9-F10 1°,0.043
5,H11-N1-C2-C3 -66°; N1-C2-C3-C4 -4°; C3-C4-C5-C6 -179°; C5-C6-C7-C8 -180°; C7-C8-C9-F10 5°,0.059

**N#CN1[C@@H]2[C@@H](OCC(F)(F)F)O[C@@H](CO)C[C@@]21OC(F)(F)F**

conformer,shape,relative energy (eV)
1,C4-C5-O6-C7 -172°; C5-O6-C7-C8 97°; O6-C7-C8-F9 179°; O12-C13-C14-O15 59°; C13-C14-O15-H30 -59°,0.000
2,C4-C5-O6-C7 172°; C5-O6-C7-C8 69°; O6-C7-C8-F9 48°; O12-C13-C14-O15 -66°; C13-C14-O15-H30 55°,0.030
3,C4-C5-O6-C7 -178°; C5-O6-C7-C8 166°; O6-C7-C8-F9 179°; O12-C13-C14-O15 -64°; C13-C14-O15-H30 59°,0.055
4,C4-C5-O6-C7 -159°; C5-O6-C7-C8 -87°; O6-C7-C8-F9 81°; O12-C13-C14-O15 -63°; C13-C14-O15-H30 58°,0.065
5,C4-C5-O6-C7 -176°; C5-O6-C7-C8 169°; O6-C7-C8-F9 61°; O12-C13-C14-O15 176°; C13-C14-O15-H30 76°,0.078

**NC(N)C(=O)NCc1ccncc1**

conformer,shape,relative energy (eV)
1,H14-N1-C2-N3 -35°; N1-C2-N3-H17 156°; N1-C2-C4-O5 -160°; C2-C4-N6-C7 178°; C4-N6-C7-C8 95°,0.000
2,H14-N1-C2-N3 157°; N1-C2-N3-H17 82°; N1-C2-C4-O5 -36°; C2-C4-N6-C7 180°; C4-N6-C7-C8 94°; hydrogen bond N6-H···N3 2.15 Å,0.000
3,H14-N1-C2-N3 177°; N1-C2-N3-H17 -163°; N1-C2-C4-O5 77°; C2-C4-N6-C7 170°; C4-N6-C7-C8 -86°,0.060
4,H14-N1-C2-N3 180°; N1-C2-N3-H17 -56°; N1-C2-C4-O5 -30°; C2-C4-N6-C7 172°; C4-N6-C7-C8 -89°,0.066
5,H14-N1-C2-N3 -162°; N1-C2-N3-H17 -66°; N1-C2-C4-O5 -162°; C2-C4-N6-C7 178°; C4-N6-C7-C8 90°,0.068